Distorted molecules, calculated positions (Å) and forces (eV/Å, ±0.009). Atoms in the order of the SMILES, hydrogens last

## C=C[C@H](F)C[C@H](C=C)c1ccco1

Energy above the relaxed shape: 0.167 eV

{"atoms": ["C", "C", "C", "F", "C", "C", "C", "C", "C", "C", "C", "C", "O", "H", "H", "H", "H", "H", "H", "H", "H", "H", "H", "H", "H", "H"],
 "positions": [[2.023, -0.518, -3.574], [1.977, -0.183, -2.288], [0.852, -0.518, -1.365], [-0.101, -1.285, -2.033], [0.169, 0.724, -0.827], [-0.943, 0.408, 0.185], [-1.606, 1.681, 0.636], [-2.867, 2.001, 0.354], [-0.406, -0.361, 1.345], [-0.707, -1.568, 1.885], [0.191, -1.755, 2.988], [0.967, -0.648, 3.031], [0.622, 0.217, 2.036], [1.225, -1.084, -4.032], [2.948, -0.206, -4.25], [2.784, 0.381, -1.836], [1.215, -1.133, -0.538], [-0.252, 1.281, -1.665], [0.923, 1.356, -0.352], [-1.686, -0.225, -0.299], [-0.989, 2.363, 1.21], [-3.297, 2.934, 0.686], [-3.501, 1.336, -0.218], [-1.47, -2.24, 1.536], [0.247, -2.598, 3.653], [1.769, -0.331, 3.671]],
 "forces": [[2.029, 0.688, -1.446], [0.105, 0.04, -0.086], [-0.034, 0.012, -0.043], [-0.004, -0.003, 0.005], [0.016, 0.003, 0.006], [0.002, 0.022, 0.001], [-0.022, -0.019, -0.017], [0.023, 0.006, 0.004], [0.023, 0.008, 0.011], [0.016, -0.014, 0.027], [-0.025, 0.018, -0.034], [-0.007, -0.008, 0.003], [-0.01, 0.001, -0.013], [0.066, 0.02, -0.066], [-2.19, -0.742, 1.594], [0.01, 0.002, 0.013], [0.016, -0.017, 0.026], [0.001, 0.002, -0.001], [-0.01, -0.004, -0.003], [-0.007, -0.005, -0.002], [0.013, 0.006, 0.012], [-0.007, 0.007, 0.006], [-0.007, -0.013, -0.005], [0.001, -0.003, 0.0], [0.002, -0.011, 0.011], [-0.002, 0.005, -0.001]]}

Bond to hydrogen, length, relaxed length, force on H away from its neighbour:
C1–H14 1.080 1.080 -0.031
C1–H15 1.187 1.080 -2.808
C2–H16 1.083 1.083 0.014
C3–H17 1.093 1.093 0.035
C5–H18 1.091 1.091 0.001
C5–H19 1.093 1.093 -0.011
C6–H20 1.089 1.089 0.009
C7–H21 1.084 1.084 0.018
C8–H22 1.080 1.080 0.011
C8–H23 1.082 1.082 0.015
C10–H24 1.075 1.075 0.001
C11–H25 1.075 1.075 0.016
C12–H26 1.074 1.074 -0.001

## CC#CCO[SiH3]

Energy above the relaxed shape: 0.710 eV

{"atoms": ["C", "C", "C", "C", "O", "Si", "H", "H", "H", "H", "H", "H", "H", "H"],
 "positions": [[-1.934, 1.124, -1.633], [-0.801, 1.001, -0.574], [0.008, 0.911, 0.179], [1.078, 0.722, 1.161], [1.843, -0.448, 0.924], [1.164, -1.918, 0.652], [-2.08, 0.171, -2.14], [-1.686, 1.873, -2.382], [-2.874, 1.406, -1.163], [0.645, 0.681, 2.164], [1.766, 1.565, 1.13], [2.258, -2.887, 0.813], [0.594, -2.031, -0.704], [0.092, -2.179, 1.638]],
 "forces": [[1.523, -0.189, 1.434], [-11.367, 1.299, -10.569], [9.472, -1.114, 8.781], [-0.009, 0.058, 0.018], [-0.013, -0.034, -0.015], [0.019, 0.024, 0.014], [0.114, -0.004, 0.106], [0.121, -0.014, 0.12], [0.132, -0.012, 0.106], [0.01, -0.004, 0.002], [-0.001, -0.014, 0.009], [-0.007, -0.004, -0.003], [-0.002, -0.001, 0.007], [0.008, 0.006, -0.009]]}

Bond to hydrogen, length, relaxed length, force on H away from its neighbour:
C1–H7 1.089 1.089 -0.061
C1–H8 1.088 1.088 -0.065
C1–H9 1.088 1.088 -0.071
C4–H10 1.093 1.093 -0.002
C4–H11 1.089 1.089 -0.012
Si6–H12 1.470 1.470 -0.003
Si6–H13 1.475 1.475 -0.006
Si6–H14 1.480 1.480 -0.013

## C=C(/C=C/S(C)(=O)=O)c1ccc(OC)cc1

Energy above the relaxed shape: 0.478 eV

{"atoms": ["C", "C", "C", "C", "S", "C", "O", "O", "C", "C", "C", "C", "O", "C", "C", "C", "H", "H", "H", "H", "H", "H", "H", "H", "H", "H", "H", "H", "H", "H"],
 "positions": [[-3.051, 1.164, -0.329], [-1.744, 0.949, -0.311], [-0.86, 1.874, -1.088], [0.423, 1.704, -1.327], [1.311, 2.933, -2.245], [1.771, 2.09, -3.698], [0.398, 3.975, -2.548], [2.505, 3.134, -1.515], [-1.126, -0.179, 0.428], [-0.097, -0.035, 1.281], [0.465, -1.105, 1.995], [-0.025, -2.37, 1.859], [0.384, -3.494, 2.485], [1.445, -3.312, 3.415], [-1.131, -2.551, 0.938], [-1.652, -1.499, 0.257], [-3.459, 1.964, -0.839], [-3.72, 0.519, 0.243], [-1.359, 2.74, -1.465], [1.029, 0.853, -1.005], [0.842, 1.827, -4.254], [2.324, 1.249, -3.479], [2.335, 2.808, -4.326], [0.382, 0.955, 1.443], [1.292, -0.956, 2.671], [1.649, -4.305, 3.792], [1.16, -2.639, 4.211], [2.36, -2.978, 2.862], [-1.535, -3.585, 0.798], [-2.438, -1.636, -0.442]],
 "forces": [[-0.382, -1.532, 1.285], [1.825, 0.3, -0.322], [-1.464, -0.863, 0.975], [1.256, -0.246, -0.606], [-0.8, -1.646, 0.736], [-1.919, 1.929, -2.067], [-0.253, 0.875, -0.406], [1.227, 0.758, 0.621], [-1.639, -0.914, -1.109], [2.082, 1.292, 1.228], [0.526, 0.061, 0.481], [-2.132, -0.634, -1.58], [0.19, 0.339, 0.23], [0.755, -0.469, -1.092], [0.736, -1.644, 0.968], [0.562, 1.154, 0.202], [-0.771, 1.433, -0.998], [0.147, 0.198, -0.228], [-0.12, 0.529, -0.319], [-0.281, 0.309, -0.016], [0.668, 0.099, 0.419], [1.243, -1.703, 0.551], [-0.16, -0.406, 0.465], [-0.563, -0.717, -0.178], [0.049, 0.373, -0.025], [-0.02, -0.026, 0.244], [0.058, 0.227, 0.154], [-0.683, 0.028, 0.64], [0.458, 1.079, 0.178], [-0.596, -0.183, -0.431]]}

Bond to hydrogen, length, relaxed length, force on H away from its neighbour:
C1–H17 1.033 1.082 1.907
C1–H18 1.091 1.081 -0.327
C3–H19 1.068 1.084 0.597
C4–H20 1.093 1.082 -0.401
C6–H21 1.114 1.086 -0.789
C6–H22 1.030 1.088 2.175
C6–H23 1.108 1.087 -0.608
C10–H24 1.112 1.082 -0.907
C11–H25 1.078 1.078 0.073
C14–H26 1.082 1.084 0.105
C14–H27 1.081 1.092 0.240
C14–H28 1.120 1.091 -0.866
C15–H29 1.119 1.081 -1.185
C16–H30 1.061 1.081 0.749

## C#CCCC(=O)O[C@H](C=C)NC(C)=O

Energy above the relaxed shape: 5.191 eV

{"atoms": ["C", "C", "C", "C", "C", "O", "O", "C", "C", "C", "N", "C", "C", "O", "H", "H", "H", "H", "H", "H", "H", "H", "H", "H", "H", "H", "H"],
 "positions": [[-0.77, -0.196, 5.622], [-1.164, 0.047, 4.507], [-1.721, 0.375, 2.953], [-0.471, -0.162, 2.048], [-0.919, 0.145, 0.75], [-1.991, 0.678, 0.266], [0.198, -0.272, -0.144], [-0.159, -0.022, -1.636], [-0.898, -1.23, -2.246], [-1.079, -2.339, -1.659], [0.964, 0.17, -2.266], [1.646, 1.336, -2.24], [3.239, 1.345, -2.698], [1.15, 2.398, -1.595], [-0.707, -0.356, 6.631], [-1.939, 1.371, 2.965], [-2.47, -0.172, 2.918], [-0.44, -1.091, 2.185], [0.373, 0.435, 2.37], [-0.83, 0.796, -1.619], [-1.136, -1.028, -3.307], [-1.81, -3.191, -1.984], [-0.835, -2.591, -0.692], [1.501, -0.648, -2.414], [3.122, 2.36, -3.239], [3.353, 0.549, -3.382], [3.824, 1.492, -1.782]],
 "forces": [[-0.603, 0.314, -1.437], [-1.301, 0.93, -3.168], [10.21, 0.344, 4.674], [-3.747, 8.802, 2.67], [-1.392, 1.782, -7.855], [4.848, -2.598, 2.751], [-3.441, 1.084, -0.249], [-4.079, -2.694, 3.725], [1.341, 4.146, -1.922], [-3.596, -5.273, 0.062], [4.258, 1.258, -2.692], [0.687, 4.946, 4.278], [-4.646, 3.295, 0.239], [2.13, -4.889, -3.616], [0.508, -0.346, 1.644], [-0.248, 2.543, -0.536], [-6.882, -4.887, -0.974], [0.939, -7.469, 1.192], [0.389, -0.398, -0.337], [-0.324, 1.005, -0.066], [-0.292, -0.24, 0.749], [1.668, 1.695, -0.411], [1.032, 0.271, 2.163], [0.602, -0.611, -0.479], [1.056, -1.62, 0.576], [0.933, -0.824, -0.387], [-0.05, -0.563, -0.594]]}

Bond to hydrogen, length, relaxed length, force on H away from its neighbour:
C1–H15 1.024 1.060 1.706
C3–H16 1.020 1.090 2.531
C3–H17 0.928 1.090 8.471
C4–H18 0.940 1.091 7.590
C4–H19 1.083 1.090 -0.016
C8–H20 1.058 1.088 0.981
C9–H21 1.106 1.083 -0.700
C10–H22 1.169 1.079 -2.165
C10–H23 1.029 1.080 2.212
N11–H24 0.990 1.004 0.903
C13–H25 1.156 1.087 -1.799
C13–H26 1.056 1.087 0.973
C13–H27 1.097 1.089 -0.598

## CC(=O)NCN(C)/C=C/c1ccc(Cl)cc1

Energy above the relaxed shape: 2.361 eV

{"atoms": ["C", "C", "O", "N", "C", "N", "C", "C", "C", "C", "C", "C", "C", "Cl", "C", "C", "H", "H", "H", "H", "H", "H", "H", "H", "H", "H", "H", "H", "H", "H", "H"],
 "positions": [[-2.583, -3.878, -0.308], [-2.569, -2.816, 0.737], [-2.827, -2.93, 1.862], [-2.384, -1.485, 0.355], [-2.333, -0.329, 1.248], [-1.028, -0.016, 1.626], [-0.297, -0.939, 2.456], [-0.293, 0.721, 0.624], [1.066, 0.636, 0.487], [1.77, 1.607, -0.523], [1.206, 2.657, -1.001], [1.885, 3.515, -2.017], [3.171, 2.945, -2.441], [3.973, 3.959, -3.621], [3.714, 1.802, -1.986], [3.036, 1.154, -0.967], [-2.14, -4.704, 0.16], [-3.573, -4.094, -0.491], [-2.019, -3.522, -1.255], [-2.139, -1.322, -0.624], [-2.9, -0.69, 2.183], [-2.804, 0.494, 0.815], [0.141, -1.671, 1.783], [-0.988, -1.362, 3.136], [0.471, -0.321, 2.912], [-0.854, 1.411, -0.002], [1.645, 0.051, 0.993], [0.277, 3.099, -0.611], [1.479, 4.43, -2.406], [4.729, 1.525, -2.369], [3.42, 0.231, -0.459]],
 "forces": [[2.579, 2.175, -1.282], [0.365, 3.946, -3.279], [-1.105, -2.648, 5.482], [0.278, -0.312, -2.936], [-1.014, -3.554, 2.264], [1.339, 2.826, -1.526], [0.385, 1.155, -1.548], [0.986, -1.514, 1.775], [-3.818, 5.521, -4.302], [1.73, -6.734, 3.242], [-1.639, 7.659, -3.772], [1.572, -4.364, 1.75], [-3.57, 4.317, -0.933], [0.334, -0.373, -0.023], [1.812, -1.405, 0.753], [0.032, -1.117, 0.578], [0.788, -1.343, 0.195], [-2.107, -0.477, -0.732], [-1.028, -0.898, 1.545], [-0.081, 0.037, 0.62], [0.631, 0.786, -1.402], [-0.789, 1.24, -0.793], [0.335, -0.596, 0.37], [-0.341, -0.562, 0.79], [0.238, -0.454, 0.441], [-0.165, -0.3, 0.256], [3.169, -3.455, 2.946], [0.335, -0.576, -0.153], [0.07, 0.029, -0.032], [-1.166, -0.004, 0.532], [-0.154, 0.997, -0.825]]}

Bond to hydrogen, length, relaxed length, force on H away from its neighbour:
C1–H17 1.048 1.085 1.479
C1–H18 1.030 1.089 2.256
C1–H19 1.158 1.088 -2.040
N4–H20 1.022 1.004 -0.607
C5–H21 1.152 1.086 -1.695
C5–H22 1.042 1.088 1.665
C7–H23 1.087 1.096 0.307
C7–H24 1.058 1.087 0.955
C7–H25 1.086 1.088 0.095
C8–H26 1.088 1.085 -0.253
C9–H27 0.966 1.081 5.534
C11–H28 1.100 1.082 -0.568
C12–H29 1.074 1.080 0.010
C15–H30 1.120 1.079 -1.238
C16–H31 1.121 1.082 -1.247

## CO/C(CC(F)F)=N\CCCl

Energy above the relaxed shape: 4.316 eV

{"atoms": ["C", "O", "C", "C", "C", "F", "F", "N", "C", "C", "Cl", "H", "H", "H", "H", "H", "H", "H", "H", "H", "H"],
 "positions": [[-1.098, 0.916, 2.153], [-0.897, 0.756, 0.905], [-0.256, -0.161, 0.238], [0.237, -1.431, 1.144], [1.66, -1.252, 1.379], [1.96, 0.062, 2.155], [2.12, -2.155, 2.285], [-0.06, -0.398, -1.026], [-0.452, 0.929, -1.737], [-0.04, 0.368, -3.372], [-0.622, 1.677, -4.43], [-1.875, 0.227, 2.455], [-0.282, 0.948, 2.656], [-1.665, 1.902, 2.147], [0.163, -2.351, 0.734], [-0.361, -1.361, 2.113], [2.379, -1.146, 0.518], [-1.477, 0.764, -1.824], [0.035, 1.729, -1.543], [-0.591, -0.483, -3.552], [1.075, 0.445, -3.356]],
 "forces": [[-7.473, 2.148, 2.1], [1.228, 0.717, -9.188], [1.49, -6.299, 0.649], [-1.719, 5.229, 1.849], [3.272, 2.549, 2.629], [-1.128, -2.249, -1.855], [-0.127, -0.036, -0.814], [-0.265, 4.444, 2.084], [-1.128, -10.358, -5.502], [1.385, 4.964, 3.68], [-0.024, -0.07, -0.426], [0.16, -0.539, 1.009], [4.976, 0.079, 3.897], [0.939, -0.813, 0.907], [-0.88, -2.676, -1.813], [1.181, -0.516, -1.053], [-1.106, -0.37, 0.796], [-1.888, 1.447, 0.272], [2.739, 5.294, 1.631], [-0.482, -1.961, -0.388], [-1.148, -0.986, -0.464]]}

Bond to hydrogen, length, relaxed length, force on H away from its neighbour:
C1–H12 1.082 1.089 0.510
C1–H13 0.959 1.086 6.280
C1–H14 1.137 1.085 -1.178
C4–H15 1.010 1.086 3.238
C4–H16 1.141 1.087 -1.545
C5–H17 1.127 1.088 -1.349
C9–H18 1.042 1.092 1.606
C9–H19 0.956 1.092 6.153
C10–H20 1.030 1.086 1.946
C10–H21 1.118 1.085 -1.220